## Heats of reaction, computed (gas phase, 298.15 K, ±0.4 to 1 kcal/mol)

reaction: type, heat of reaction (kcal/mol), ΔG (kcal/mol)
COCC(c1ccnnc1)c1onnc1NN + C → CC(c1ccnnc1)c1onnc1NN + COC: exchange of groups with methane, 5.6, 3.5
COCC(c1ccnnc1)c1onnc1NN + O[N+](=O)[O-] → COCC(c1ccnnc1[N+](=O)[O-])c1onnc1NN + O: nitration of the aromatic ring with nitric acid, -26.1, -24.2
COCC(c1ccnnc1)c1onnc1NN + ClCl → COC(Cl)C(c1ccnnc1)c1onnc1NN + Cl: chlorination of a saturated carbon, -32.2, -31.7
COCC(c1ccnnc1)c1onnc1NN + C → COCCc1onnc1NN + Cc1ccnnc1: exchange of groups with methane, 1.0, -2.6
COCC(c1ccnnc1)c1onnc1NN + O[N+](=O)[O-] → COCC(c1cnncc1[N+](=O)[O-])c1onnc1NN + O: nitration of the aromatic ring with nitric acid, -24.2, -22.5
COCC(c1ccnnc1)c1onnc1NN + ClCl → COCC(c1cnnc(Cl)c1)c1onnc1NN + Cl: chlorination of the aromatic ring, -28.8, -28.5
COCC(c1ccnnc1)c1onnc1NN + ClCl → COCC(Cl)(c1ccnnc1)c1onnc1NN + Cl: chlorination of a saturated carbon, -25.3, -24.4
COCC(c1ccnnc1)c1onnc1NN + ClCl → COCC(c1cnncc1Cl)c1onnc1NN + Cl: chlorination of the aromatic ring, -28.8, -27.8
NC(=O)CC=C=O + O → N + O=C=CCC(=O)O: hydrolysis of the C(=O)-N bond, 0.7, 1.4
NC(=O)CC=C=O + ClCl → NC(=O)C(Cl)C=C=O + Cl: chlorination of a saturated carbon, -27.9, -26.5
NC(=O)CC=C=O + C → CCC=C=O + NC=O: exchange of groups with methane, 7.3, 5.7
NC(=O)CC=C=O + C → C=C=O + CCC(N)=O: exchange of groups with methane, -0.2, -1.4
O=C(O)c1cccc2ccc(C3CC3)cc12 + ClCl → O=C(O)c1cc(Cl)cc2ccc(C3CC3)cc12 + Cl: chlorination of the aromatic ring, -28.9, -28.3
O=C(O)c1cccc2ccc(C3CC3)cc12 + ClCl → O=C(O)c1cccc2ccc(C3(Cl)CC3)cc12 + Cl: chlorination of a saturated carbon, -28.4, -27.6
O=C(O)c1cccc2ccc(C3CC3)cc12 + [H][H] → CC(C)c1ccc2cccc(C(=O)O)c2c1: opening of the three-membered ring with hydrogen, -36.5, -28.7
O=C(O)c1cccc2ccc(C3CC3)cc12 + ClCl → O=C(O)c1cccc2cc(Cl)c(C3CC3)cc12 + Cl: chlorination of the aromatic ring, -29.0, -28.5
O=C(O)c1cccc2ccc(C3CC3)cc12 + CN → CNC(=O)c1cccc2ccc(C3CC3)cc12 + O: condensation of the acid with methylamine, -6.5, -6.0
O=C(O)c1cccc2ccc(C3CC3)cc12 + CO → COC(=O)c1cccc2ccc(C3CC3)cc12 + O: esterification with methanol, -4.8, -3.5
O=C(O)c1cccc2ccc(C3CC3)cc12 + O[N+](=O)[O-] → O=C(O)c1c([N+](=O)[O-])ccc2ccc(C3CC3)cc12 + O: nitration of the aromatic ring with nitric acid, -24.8, -23.1
O=C(O)c1cccc2ccc(C3CC3)cc12 + C → Cc1cccc2ccc(C3CC3)cc12 + O=CO: exchange of groups with methane, 7.6, 5.5
NC(=O)c1ccccc1O + O → N + O=C(O)c1ccccc1O: hydrolysis of the C(=O)-N bond, 0.9, 1.3
NC(=O)c1ccccc1O + O[N+](=O)[O-] → NC(=O)c1cc([N+](=O)[O-])ccc1O + O: nitration of the aromatic ring with nitric acid, -31.3, -30.0
NC(=O)c1ccccc1O + ClCl → NC(=O)c1cccc(Cl)c1O + Cl: chlorination of the aromatic ring, -27.2, -26.6
NC(=O)c1ccccc1O + C → Cc1ccccc1O + NC=O: exchange of groups with methane, 14.5, 11.3
NC(=O)c1ccccc1O + O[N+](=O)[O-] → NC(=O)c1cccc([N+](=O)[O-])c1O + O: nitration of the aromatic ring with nitric acid, -27.5, -25.8
NC(=O)c1ccccc1O + ClCl → NC(=O)c1cc(Cl)ccc1O + Cl: chlorination of the aromatic ring, -28.4, -28.0
CC(=O)COC(=O)c1cccc(Cl)c1 + O → CC(=O)CO + O=C(O)c1cccc(Cl)c1: hydrolysis of the C(=O)-O bond, 0.8, -1.4
CC(=O)COC(=O)c1cccc(Cl)c1 + O[N+](=O)[O-] → CC(=O)COC(=O)c1cc(Cl)cc([N+](=O)[O-])c1 + O: nitration of the aromatic ring with nitric acid, -28.1, -26.6
CC(=O)COC(=O)c1cccc(Cl)c1 + ClCl → CC(=O)COC(=O)c1cc(Cl)cc(Cl)c1 + Cl: chlorination of the aromatic ring, -28.1, -27.5
CC(=O)COC(=O)c1cccc(Cl)c1 + C → CC(=O)COC=O + Cc1cccc(Cl)c1: exchange of groups with methane, 9.5, 6.0
CC(=O)COC(=O)c1cccc(Cl)c1 + NO → CC(COC(=O)c1cccc(Cl)c1)=NO + O: oxime formation, -10.9, -8.8
CC(=O)COC(=O)c1cccc(Cl)c1 + C#N → CC(O)(C#N)COC(=O)c1cccc(Cl)c1: addition of hydrogen cyanide to the carbonyl group, -12.1, 0.3
CC(=O)COC(=O)c1cccc(Cl)c1 + O[N+](=O)[O-] → CC(=O)COC(=O)c1cccc(Cl)c1[N+](=O)[O-] + O: nitration of the aromatic ring with nitric acid, -19.6, -18.0
CC(=O)COC(=O)c1cccc(Cl)c1 + O → CC(O)(O)COC(=O)c1cccc(Cl)c1: hydration of the carbonyl group, -7.8, 4.6
O=[N+]([O-])C1CC(C2CC2)CO1 + ClCl → O=[N+]([O-])C1CC(C2CC2Cl)CO1 + Cl: chlorination of a saturated carbon, -27.6, -27.1
O=[N+]([O-])C1CC(C2CC2)CO1 + 3 [H][H] → NC1CC(C2CC2)CO1 + 2 O: reduction of the nitro group with hydrogen, -106.1, -102.9
O=[N+]([O-])C1CC(C2CC2)CO1 + [H][H] → CCCC1COC([N+](=O)[O-])C1: opening of the three-membered ring with hydrogen, -36.0, -28.2
O=[N+]([O-])C1CC(C2CC2)CO1 + [H][H] → CC(C)C1COC([N+](=O)[O-])C1: opening of the three-membered ring with hydrogen, -37.7, -29.5
O=[N+]([O-])C1CC(C2CC2)CO1 + ClCl → O=[N+]([O-])C1OCC(C2CC2)C1Cl + Cl: chlorination of a saturated carbon, -27.5, -26.7
O=C(CC1CO1)Oc1ccccc1 + ClCl → O=C(Oc1ccccc1)C(Cl)C1CO1 + Cl: chlorination of a saturated carbon, -25.4, -24.7
O=C(CC1CO1)Oc1ccccc1 + O[N+](=O)[O-] → O=C(CC1CO1)Oc1cccc([N+](=O)[O-])c1 + O: nitration of the aromatic ring with nitric acid, -29.5, -28.3
O=C(CC1CO1)Oc1ccccc1 + ClCl → O=C(CC1OC1Cl)Oc1ccccc1 + Cl: chlorination of a saturated carbon, -31.0, -30.5
O=C(CC1CO1)Oc1ccccc1 + C → CCC1CO1 + O=COc1ccccc1: exchange of groups with methane, 8.4, 5.9
O=C(CC1CO1)Oc1ccccc1 + C → CC(=O)Oc1ccccc1 + CC1CO1: exchange of groups with methane, 1.0, -2.2
O=C(CC1CO1)Oc1ccccc1 + ClCl → O=C(CC1CO1)Oc1ccccc1Cl + Cl: chlorination of the aromatic ring, -28.7, -28.4
O=C(CC1CO1)Oc1ccccc1 + O → O=C(O)CC1CO1 + Oc1ccccc1: hydrolysis of the C(=O)-O bond, -2.2, -4.2
O=C(CC1CO1)Oc1ccccc1 + O[N+](=O)[O-] → O=C(CC1CO1)Oc1ccc([N+](=O)[O-])cc1 + O: nitration of the aromatic ring with nitric acid, -30.3, -29.1
COCC(CO)c1ccco1 + ClCl → OCC(COCCl)c1ccco1 + Cl: chlorination of a saturated carbon, -31.8, -30.9
COCC(CO)c1ccco1 + ClCl → COCC(CO)c1ccc(Cl)o1 + Cl: chlorination of the aromatic ring, -26.6, -26.0
COCC(CO)c1ccco1 → C=C(COC)c1ccco1 + O: loss of water, 6.1, -4.9
COCC(CO)c1ccco1 + O[N+](=O)[O-] → COCC(CO)c1cc([N+](=O)[O-])co1 + O: nitration of the aromatic ring with nitric acid, -27.2, -25.7
COCC(CO)c1ccco1 + ClCl → COCC(CO)c1occc1Cl + Cl: chlorination of the aromatic ring, -26.6, -25.9
COCC(CO)c1ccco1 → COCC(C=O)c1ccco1 + [H][H]: loss of hydrogen from the alcohol, 19.8, 10.5
COCC(CO)c1ccco1 + O[N+](=O)[O-] → COCC(CO)c1ccc([N+](=O)[O-])o1 + O: nitration of the aromatic ring with nitric acid, -25.6, -24.0
COCC(CO)c1ccco1 + C → COCCCO + Cc1ccco1: exchange of groups with methane, 3.0, 0.8
NC(=O)C1CCCC(O)N1 + O → N + O=C(O)C1CCCC(O)N1: hydrolysis of the C(=O)-N bond, 2.6, 3.2
NC(=O)C1CCCC(O)N1 + C → CC1CCCC(O)N1 + NC=O: exchange of groups with methane, 8.4, 6.1
NC(=O)C1CCCC(O)N1 + ClCl → NC(=O)C1CC(Cl)CC(O)N1 + Cl: chlorination of a saturated carbon, -30.9, -29.9
NC(=O)C1CCCC(O)N1 → NC(=O)C1CCCC(=O)N1 + [H][H]: loss of hydrogen from the alcohol, 3.0, -6.2
NC(=O)C1CCCC(O)N1 → NC(=O)C1CCC=CN1 + O: loss of water, 10.4, -1.1
NC(=O)C1CCCC(O)N1 + ClCl → NC(=O)C1CCCC(O)(Cl)N1 + Cl: chlorination of a saturated carbon, -36.7, -36.0
C=COC(C=CCO)c1ccc(C)cc1 + C → C=COC(C=CC)c1ccc(C)cc1 + CO: exchange of groups with methane, 5.3, 3.2
C=COC(C=CCO)c1ccc(C)cc1 + O[N+](=O)[O-] → C=COC(C=CCO)c1ccc(C)c([N+](=O)[O-])c1 + O: nitration of the aromatic ring with nitric acid, -28.6, -26.1
C=COC(C=CCO)c1ccc(C)cc1 + O → C=COC(c1ccc(C)cc1)C(O)CCO: addition of water to the C=C bond, -14.7, -3.3
C=COC(C=CCO)c1ccc(C)cc1 → C=COC(C=CC=O)c1ccc(C)cc1 + [H][H]: loss of hydrogen from the alcohol, 14.3, 5.7
C=COC(C=CCO)c1ccc(C)cc1 + ClCl → C=COC(C=CC(O)Cl)c1ccc(C)cc1 + Cl: chlorination of a saturated carbon, -33.1, -32.0
C=COC(C=CCO)c1ccc(C)cc1 + BrBr → Cc1ccc(C(C=CCO)OC(Br)CBr)cc1: addition of bromine to the C=C bond, -30.0, -18.1
C=COC(C=CCO)c1ccc(C)cc1 + [H][H] → CCOC(C=CCO)c1ccc(C)cc1: hydrogenation of the C=C bond, -27.7, -19.6
C=COC(C=CCO)c1ccc(C)cc1 + ClCl → C=COC(C=CCO)c1ccc(CCl)cc1 + Cl: chlorination of a saturated carbon, -27.0, -25.8
O=C1OCC1Br + N → NC1COC1=O + Br: exchange of bromine for amino, 0.0, 0.6
O=C1OCC1Br + ClCl → O=C1OC(Cl)C1Br + Cl: chlorination of a saturated carbon, -28.9, -28.5
O=C1OCC1Br + ClCl → O=C1OCC1(Cl)Br + Cl: chlorination of a saturated carbon, -24.0, -23.4
O=C1OCC1Br → O=C1C=CO1 + Br: loss of hydrogen bromide, 25.9, 15.2
O=C1OCC1Br + Cl → O=C1OCC1Cl + Br: exchange of bromine for chlorine, 2.3, 2.2
COP(=O)(CC=CCSC)OC + O → COP(=O)(CC(O)CCSC)OC: addition of water to the C=C bond, -12.0, -0.2
COP(=O)(CC=CCSC)OC + ClCl → COP(=O)(OC)C(Cl)C=CCSC + Cl: chlorination of a saturated carbon, -23.7, -23.2
COP(=O)(CC=CCSC)OC + Cl → COP(=O)(CC(Cl)CCSC)OC: addition of hydrogen chloride to the C=C bond, -12.5, -1.5
COP(=O)(CC=CCSC)OC + C → C=CCSC + CCP(=O)(OC)OC: exchange of groups with methane, 6.0, 3.0
COP(=O)(CC=CCSC)OC + O → CO + COP(=O)(O)CC=CCSC: hydrolysis of the phosphate, 2.7, 2.3
COP(=O)(CC=CCSC)OC + O → COP(=O)(CCC(O)CSC)OC: addition of water to the C=C bond, -11.6, 0.3
COP(=O)(CC=CCSC)OC + [H][H] → COP(=O)(CCCCSC)OC: hydrogenation of the C=C bond, -26.3, -17.3
COP(=O)(CC=CCSC)OC + C=CC=C → COP(=O)(CC1CC=CCC1CSC)OC: Diels-Alder reaction with 1,3-butadiene, -37.7, -21.9